# Computed heats of reaction (gas phase, 298.15 K, from a machine-learned potential, ±3 kJ/mol)

reaction: heat of reaction (kJ/mol)
- C[N+](C)([O-])CCc1ccc(F)cc1 + nitric acid (O[N+](=O)[O-]) ⇌ C[N+](C)([O-])CCc1ccc(F)cc1[N+](=O)[O-] + water (O): -119
- C[N+](C)([O-])CCc1ccc(F)cc1 + chlorine (ClCl) ⇌ C[N+](C)([O-])CCc1ccc(F)c(Cl)c1 + hydrogen chloride (Cl): -113
- C[N+](C)([O-])CCc1ccc(F)cc1 + nitric acid (O[N+](=O)[O-]) ⇌ C[N+](C)([O-])CCc1ccc(F)c([N+](=O)[O-])c1 + water (O): -99
- C[N+](C)([O-])CCc1ccc(F)cc1 + methane (C) ⇌ CCc1ccc(F)cc1 + C[N+](C)(C)[O-]: 19
- C[N+](C)([O-])CCc1ccc(F)cc1 + chlorine (ClCl) ⇌ C[N+]([O-])(CCl)CCc1ccc(F)cc1 + hydrogen chloride (Cl): -123
- C[N+](C)([O-])CCc1ccc(F)cc1 + chlorine (ClCl) ⇌ C[N+](C)([O-])CCc1ccc(F)cc1Cl + hydrogen chloride (Cl): -124
- C[N+](C)([O-])CCc1ccc(F)cc1 + methane (C) ⇌ CC[N+](C)(C)[O-] + Cc1ccc(F)cc1: 12
- C[N+](C)([O-])CCc1ccc(F)cc1 + chlorine (ClCl) ⇌ C[N+](C)([O-])CC(Cl)c1ccc(F)cc1 + hydrogen chloride (Cl): -121
- C[N+](C)([O-])CCc1ccc(N)cc1 + methane (C) ⇌ CCc1ccc(N)cc1 + C[N+](C)(C)[O-]: 20
- C[N+](C)([O-])CCc1ccc(N)cc1 + nitric acid (O[N+](=O)[O-]) ⇌ C[N+](C)([O-])CCc1ccc(N)cc1[N+](=O)[O-] + water (O): -127
- C[N+](C)([O-])CCc1ccc(N)cc1 + nitric acid (O[N+](=O)[O-]) ⇌ C[N+](C)([O-])CCc1ccc(N)c([N+](=O)[O-])c1 + water (O): -138
- C[N+](C)([O-])CCc1ccc(N)cc1 + chlorine (ClCl) ⇌ C[N+](C)([O-])C(Cl)Cc1ccc(N)cc1 + hydrogen chloride (Cl): -129
- C[N+](C)([O-])CCc1ccc(N)cc1 + chlorine (ClCl) ⇌ C[N+](C)([O-])CCc1ccc(N)cc1Cl + hydrogen chloride (Cl): -129
- C[N+](C)([O-])CCc1ccc(N)cc1 + chlorine (ClCl) ⇌ C[N+](C)([O-])CC(Cl)c1ccc(N)cc1 + hydrogen chloride (Cl): -123
- C[N+](C)([O-])CCc1ccc(N)cc1 + chlorine (ClCl) ⇌ C[N+](C)([O-])CCc1ccc(N)c(Cl)c1 + hydrogen chloride (Cl): -128
- C[N+](C)([O-])CCc1ccc(N)cc1 + methane (C) ⇌ CC[N+](C)(C)[O-] + Cc1ccc(N)cc1: 13
- C[N+](C)([O-])CCc1ccc([N+](=O)[O-])cc1 + chlorine (ClCl) ⇌ C[N+](C)([O-])CC(Cl)c1ccc([N+](=O)[O-])cc1 + hydrogen chloride (Cl): -119
- C[N+](C)([O-])CCc1ccc([N+](=O)[O-])cc1 + methane (C) ⇌ CCc1ccc([N+](=O)[O-])cc1 + C[N+](C)(C)[O-]: 18
- C[N+](C)([O-])CCc1ccc([N+](=O)[O-])cc1 + chlorine (ClCl) ⇌ C[N+](C)([O-])CCc1ccc([N+](=O)[O-])cc1Cl + hydrogen chloride (Cl): -121
- C[N+](C)([O-])CCc1ccc([N+](=O)[O-])cc1 + chlorine (ClCl) ⇌ C[N+](C)([O-])CCc1ccc([N+](=O)[O-])c(Cl)c1 + hydrogen chloride (Cl): -93
- C[N+](C)([O-])CCc1ccc([N+](=O)[O-])cc1 + nitric acid (O[N+](=O)[O-]) ⇌ C[N+](C)([O-])CCc1ccc([N+](=O)[O-])cc1[N+](=O)[O-] + water (O): -113
- C[N+](C)([O-])CCc1ccc([N+](=O)[O-])cc1 + nitric acid (O[N+](=O)[O-]) ⇌ C[N+](C)([O-])CCc1ccc([N+](=O)[O-])c([N+](=O)[O-])c1 + water (O): -83
- C[N+](C)([O-])CCc1ccc([N+](=O)[O-])cc1 + 3 hydrogen ([H][H]) ⇌ C[N+](C)([O-])CCc1ccc(N)cc1 + 2 water (O): -455
- C[N+](C)([O-])CCc1ccc([N+](=O)[O-])cc1 + methane (C) ⇌ CC[N+](C)(C)[O-] + Cc1ccc([N+](=O)[O-])cc1: 11
- C[N+](C)([O-])CCc1ccccc1 + chlorine (ClCl) ⇌ C[N+](C)([O-])C(Cl)Cc1ccccc1 + hydrogen chloride (Cl): -129
- C[N+](C)([O-])CCc1ccccc1 + nitric acid (O[N+](=O)[O-]) ⇌ C[N+](C)([O-])CCc1ccc([N+](=O)[O-])cc1 + water (O): -129
- C[N+](C)([O-])CCc1ccccc1 + chlorine (ClCl) ⇌ C[N+](C)([O-])CC(Cl)c1ccccc1 + hydrogen chloride (Cl): -120
- C[N+](C)([O-])CCc1ccccc1 + nitric acid (O[N+](=O)[O-]) ⇌ C[N+](C)([O-])CCc1cccc([N+](=O)[O-])c1 + water (O): -129
- C[N+](C)([O-])CCc1ccccc1 + methane (C) ⇌ CC[N+](C)(C)[O-] + toluene (Cc1ccccc1): 12
- C[N+](C)([O-])CCc1ccccc1 + methane (C) ⇌ ethylbenzene (CCc1ccccc1) + C[N+](C)(C)[O-]: 19
- C[N+](C)([O-])CCc1ccccc1 + chlorine (ClCl) ⇌ C[N+](C)([O-])CCc1cccc(Cl)c1 + hydrogen chloride (Cl): -124
- C[N+](C)([O-])CCc1ccccc1 + chlorine (ClCl) ⇌ C[N+](C)([O-])CCc1ccccc1Cl + hydrogen chloride (Cl): -128